# Computed conformers (gas phase, atoms numbered as in the SMILES, hydrogens last, ±0.4 kJ/mol)

## C=C[C@@H](OC(=O)Cc1ccc(F)cc1)[C@H]1CO1

conformer: shape, ΔE (kJ/mol)
1: C1-C2-C3-O4 117°; C2-C3-O4-C5 -84°; C3-O4-C5-O6 -4°; O4-C5-C7-C8 -82°; C5-C7-C8-C9 -77°, 0.0
2: C1-C2-C3-O4 1°; C2-C3-O4-C5 -143°; C3-O4-C5-O6 3°; O4-C5-C7-C8 79°; C5-C7-C8-C9 96°, 0.9
3: C1-C2-C3-O4 3°; C2-C3-O4-C5 -157°; C3-O4-C5-O6 3°; O4-C5-C7-C8 79°; C5-C7-C8-C9 87°, 1.3
4: C1-C2-C3-O4 115°; C2-C3-O4-C5 -87°; C3-O4-C5-O6 2°; O4-C5-C7-C8 86°; C5-C7-C8-C9 81°, 2.0
5: C1-C2-C3-O4 2°; C2-C3-O4-C5 -155°; C3-O4-C5-O6 -2°; O4-C5-C7-C8 180°; C5-C7-C8-C9 -87°, 5.5

## C=C[C@@H](OC(=O)Cc1ccc(F)cc1)[N+](=O)[O-]

1: C1-C2-C3-O4 6°; C2-C3-O4-C5 -168°; C3-O4-C5-O6 7°; O4-C5-C7-C8 -170°; C5-C7-C8-C9 -67°, 0.0
2: C1-C2-C3-O4 -2°; C2-C3-O4-C5 -170°; C3-O4-C5-O6 4°; O4-C5-C7-C8 21°; C5-C7-C8-C9 67°, 0.1
3: C1-C2-C3-O4 135°; C2-C3-O4-C5 -170°; C3-O4-C5-O6 3°; O4-C5-C7-C8 -73°; C5-C7-C8-C9 -76°, 0.8
4: C1-C2-C3-O4 134°; C2-C3-O4-C5 -172°; C3-O4-C5-O6 5°; O4-C5-C7-C8 77°; C5-C7-C8-C9 -108°, 1.0
5: C1-C2-C3-O4 2°; C2-C3-O4-C5 -168°; C3-O4-C5-O6 5°; O4-C5-C7-C8 137°; C5-C7-C8-C9 103°, 2.6

## C=C[C@@H](OC(=O)Cc1ccc(N)cc1)B(O)O

1: C1-C2-C3-O4 0°; C2-C3-O4-C5 -121°; C3-O4-C5-O6 6°; O4-C5-C7-C8 66°; C5-C7-C8-C9 -95°, 0.0
2: C1-C2-C3-O4 133°; C2-C3-O4-C5 -172°; C3-O4-C5-O6 7°; O4-C5-C7-C8 80°; C5-C7-C8-C9 83°, 2.5
3: C1-C2-C3-O4 -13°; C2-C3-O4-C5 93°; C3-O4-C5-O6 5°; O4-C5-C7-C8 79°; C5-C7-C8-C9 80°, 3.5
4: C1-C2-C3-O4 146°; C2-C3-O4-C5 -159°; C3-O4-C5-O6 -9°; O4-C5-C7-C8 -85°; C5-C7-C8-C9 -80°; hydrogen bond O17-H···O6 1.90 Å, 10.9
5: C1-C2-C3-O4 -1°; C2-C3-O4-C5 90°; C3-O4-C5-O6 6°; O4-C5-C7-C8 74°; C5-C7-C8-C9 84°, 17.1

## C=C[C@@H](OC(=O)Cc1ccc(N)cc1)C(C)(C)C

1: C1-C2-C3-O4 125°; C2-C3-O4-C5 -125°; C3-O4-C5-O6 4°; O4-C5-C7-C8 76°; C5-C7-C8-C9 -97°, 0.0
2: C1-C2-C3-O4 127°; C2-C3-O4-C5 -122°; C3-O4-C5-O6 5°; O4-C5-C7-C8 76°; C5-C7-C8-C9 80°, 0.0
3: C1-C2-C3-O4 124°; C2-C3-O4-C5 -112°; C3-O4-C5-O6 5°; O4-C5-C7-C8 75°; C5-C7-C8-C9 75°, 0.3
4: C1-C2-C3-O4 -3°; C2-C3-O4-C5 -125°; C3-O4-C5-O6 5°; O4-C5-C7-C8 74°; C5-C7-C8-C9 81°, 0.4
5: C1-C2-C3-O4 -2°; C2-C3-O4-C5 -122°; C3-O4-C5-O6 5°; O4-C5-C7-C8 78°; C5-C7-C8-C9 -97°, 0.4